## Geometry and vibrations, computed (isolated molecules, Å, at the energy minimum)

### O=C(N[C@@H]1CC[C@@H]2CC[C@H]3CCO[C@H]3[C@H]2CC1)c1nn[nH]n1, C15H23N5O2

45
O=C(N[C@@H]1CC[C@@H]2CC[C@H]3CCO[C@H]3[C@H]2CC1)c1nn[nH]n1 C15H23N5O2
H 1.0346 4.4943 3.0605
C 0.7965 2.6643 0.6756
C 0.1575 4.8777 1.0882
H 0.2879 4.0298 -0.9249
H 1.8547 2.9047 0.4927
H -2.7842 1.7030 -0.6069
H 0.8698 -2.6744 1.3710
H -1.5069 -2.4566 0.6419
H 1.6082 -0.8531 -0.9169
O -0.2077 -4.8509 0.5967
C 0.5810 -2.1314 0.4702
H 2.6114 -1.4876 0.3639
N 0.6594 -4.6668 -2.8987
C 0.2493 4.1045 2.4117
H -0.6448 5.6141 1.0942
H 0.8950 -2.8224 -1.5386
N 0.5988 -5.6469 -3.7591
C 1.4547 0.2604 0.9013
N 0.6102 -3.1040 -0.6144
C 0.5383 1.2506 0.1765
H 1.1003 0.0982 1.9210
H -1.2814 0.9880 1.2581
H -0.6912 4.1185 2.9634
H -2.0977 4.0960 -0.5607
O 0.5380 2.7438 2.0764
C -1.7233 1.9609 -0.5883
C 1.6277 -1.0637 0.1579
C -0.9542 0.9135 0.2144
H -0.9067 -1.2238 1.7181
H 2.4360 0.7307 0.9966
C 0.2700 -5.1783 -1.7056
C -0.8357 -1.5993 0.6947
N 0.1839 -6.6906 -3.0651
H 0.0488 -7.5928 -3.4888
H 0.8422 1.2548 -0.8802
C -1.2859 -0.4994 -0.2666
C 0.1924 -4.3746 -0.4481
H -1.9541 3.3483 1.0188
H 1.0945 5.3946 0.8825
H -1.3757 1.9457 -1.6277
C -0.0710 3.7613 0.0704
C -1.5394 3.3491 0.0067
H -0.8720 -0.6657 -1.2679
N -0.0386 -6.4649 -1.7850
H -2.3704 -0.5597 -0.3798

Vibrational wavenumbers, cm⁻¹: 21, 29, 33, 67, 79, 86, 112, 131, 157, 188, 193, 233, 237, 256, 272, 288, 329, 347, 372, 376, 407, 437, 467, 492, 516, 528, 544, 587, 620, 691, 695, 706, 709, 740, 755, 800, 815, 825, 851, 865, 871, 897, 924, 927, 948, 957, 968, 1000, 1025, 1029, 1037, 1050, 1054, 1066, 1068, 1087, 1089, 1104, 1115, 1128, 1132, 1139, 1156, 1183, 1196, 1198, 1211, 1213, 1224, 1237, 1245, 1254, 1263, 1278, 1288, 1300, 1310, 1325, 1331, 1334, 1338, 1351, 1356, 1358, 1370, 1378, 1380, 1388, 1394, 1404, 1412, 1414, 1414, 1424, 1467, 1486, 1488, 1493, 1497, 1501, 1502, 1506, 1521, 1538, 1587, 1761, 2947, 2972, 3000, 3003, 3008, 3016, 3026, 3034, 3039, 3040, 3053, 3058, 3063, 3063, 3067, 3077, 3079, 3081, 3082, 3091, 3113, 3609, 3658
Zero-point energy: 1022.4 kJ/mol
Entropy at 298.15 K (vibrations below 60 cm^-1 counted as 60): 588.9 J/(mol K)
Rotational constants (GHz): 0.889, 0.104, 0.102

### O=C(N[C@@H]1CC[C@@H]2CCC[C@@H]21)c1ccccc1, C15H19NO

36
O=C(N[C@@H]1CC[C@@H]2CCC[C@@H]21)c1ccccc1 C15H19NO
H -3.7815 1.1680 -0.6568
C 0.9264 -2.4584 2.7550
H 0.6960 1.8915 -1.6098
H 1.3175 0.3974 0.1927
H -2.4791 0.4271 -3.1586
O 0.0008 -2.4382 0.0931
C -1.3438 0.0566 -1.3112
C -2.3774 2.2030 -1.9296
H 0.2982 -1.0902 -2.0917
H 4.0699 -0.3550 3.5332
C -1.7466 0.9372 -2.5343
C 1.4345 -1.5899 1.7905
H -1.8770 -0.8915 -1.2979
H 3.1351 -1.8642 5.2545
H 1.6482 0.8745 -2.6955
H -0.4331 2.1742 -3.7885
H -1.9798 0.2478 0.7807
C -2.8706 1.7620 -0.5545
C 0.7182 -1.5271 0.4770
C 2.5711 -0.8337 2.0767
C -1.7248 0.8766 -0.0709
H -0.8915 1.5171 0.2344
C 0.1671 -0.1930 -1.4848
H 0.0578 -3.0503 2.5048
C 2.6606 -1.7885 4.2863
C 1.5327 -2.5521 4.0004
H -3.1579 2.6232 -2.5628
H -0.3149 0.4455 -4.0959
H 3.0051 -0.1887 1.3243
C -0.4445 1.1939 -3.3124
H -3.0870 2.5932 0.1157
H -1.6084 2.9715 -1.8047
H 1.1283 -3.2204 4.7473
C 3.1831 -0.9352 3.3212
N 0.9101 -0.4018 -0.2589
C 0.6569 1.0181 -2.2691

Vibrational wavenumbers, cm⁻¹: 26, 32, 57, 66, 100, 160, 176, 209, 252, 273, 292, 357, 379, 410, 412, 461, 468, 526, 550, 596, 616, 626, 676, 690, 704, 725, 781, 812, 819, 864, 869, 880, 906, 917, 935, 947, 953, 968, 996, 1005, 1012, 1018, 1030, 1034, 1047, 1060, 1088, 1096, 1103, 1142, 1159, 1174, 1189, 1200, 1203, 1217, 1225, 1243, 1276, 1284, 1308, 1314, 1324, 1330, 1334, 1340, 1347, 1350, 1351, 1364, 1382, 1401, 1480, 1490, 1493, 1498, 1505, 1514, 1522, 1550, 1629, 1652, 1727, 3016, 3020, 3023, 3040, 3045, 3064, 3070, 3093, 3095, 3097, 3100, 3105, 3111, 3177, 3186, 3196, 3206, 3213, 3643
Zero-point energy: 825.4 kJ/mol
Entropy at 298.15 K (vibrations below 60 cm^-1 counted as 60): 505.1 J/(mol K)
Rotational constants (GHz): 1.135, 0.228, 0.220

### O=C(N[C@@H]1CC[C@H]2CCC[C@@H]21)c1ccccc1, C15H19NO

36
O=C(N[C@@H]1CC[C@H]2CCC[C@@H]21)c1ccccc1 C15H19NO
C -2.4648 3.0569 0.0502
H 1.8515 -3.2799 -1.7765
H 2.4800 -0.8579 -1.6885
H 0.5563 -3.7996 -0.7039
H 4.3372 -0.3568 0.6556
C -1.9287 1.7905 0.2763
C 2.9674 -2.0658 0.5631
C 3.3040 -0.5853 0.9129
H -1.9897 0.0444 1.5394
C 1.6071 -1.9567 -0.1038
H 3.6915 -2.4619 -0.1523
H -3.9226 4.5059 0.6550
H 3.1990 -0.4035 1.9815
H -1.3437 -0.6059 -0.3523
H 0.1567 -2.2104 -3.0103
C -3.5047 3.5266 0.8407
H -2.0485 3.6554 -0.7472
H 2.7982 1.1682 -0.3502
C -2.4263 1.0098 1.3194
H 1.5214 0.6795 0.7519
C -0.8105 1.3437 -0.6151
C 0.3831 -0.5542 -1.5996
H 0.4291 0.0757 -2.4858
O -0.1012 2.1438 -1.2050
C 1.0459 -2.9256 -1.1303
H -3.8335 0.8805 2.9321
H 0.8497 -1.7787 0.6716
N -0.6395 0.0019 -0.7281
C -3.4608 1.4854 2.1178
C -4.0057 2.7408 1.8747
C 0.0582 -2.0369 -1.9406
H -0.9791 -2.2619 -1.6873
H -4.8113 3.1092 2.4940
H 2.9828 -2.7122 1.4392
C 2.3152 0.3062 0.1035
C 1.7361 -0.6710 -0.9023

Vibrational wavenumbers, cm⁻¹: 27, 33, 44, 75, 93, 110, 157, 173, 231, 253, 276, 338, 382, 404, 410, 418, 447, 516, 552, 582, 625, 638, 679, 702, 717, 739, 766, 805, 815, 830, 864, 865, 895, 919, 931, 946, 961, 978, 993, 995, 1006, 1012, 1018, 1037, 1049, 1080, 1100, 1100, 1139, 1143, 1153, 1174, 1186, 1197, 1205, 1229, 1248, 1259, 1271, 1285, 1290, 1305, 1311, 1321, 1324, 1329, 1331, 1351, 1365, 1389, 1407, 1408, 1479, 1489, 1492, 1500, 1510, 1519, 1520, 1547, 1629, 1652, 1728, 2978, 2992, 3039, 3045, 3050, 3057, 3065, 3090, 3092, 3100, 3108, 3113, 3125, 3174, 3185, 3196, 3206, 3213, 3655
Zero-point energy: 824.0 kJ/mol
Entropy at 298.15 K (vibrations below 60 cm^-1 counted as 60): 513.0 J/(mol K)
Rotational constants (GHz): 0.986, 0.240, 0.237